Calculated positions (Å), displacements from the relaxed shape (Å), forces (kcal/mol/Å, ±0.2) and work on the way back, half of force times distance (kcal/mol), a distorted molecule. Atoms in the order of the SMILES, hydrogens last

**C=C(CO/C=C/COC)S(C)(=O)=O**

atom x y z dx dy dz Fx Fy Fz work
C1 -0.682 -1.171 3.441 0.000 0.000 0.000 -0.4 0.4 0.4 0.0
C2 -0.319 -1.244 2.163 0.000 0.000 0.000 0.2 -0.2 -0.1 0.0
C3 -0.694 -0.246 1.116 0.000 0.000 0.000 -0.6 -1.0 0.3 0.0
O4 0.493 0.382 0.650 0.000 0.000 0.000 0.0 1.7 -1.7 0.0
C5 0.318 1.306 -0.330 0.000 0.000 0.000 0.4 -1.2 1.3 0.0
C6 -0.826 1.695 -0.896 0.000 0.000 0.000 -1.2 1.8 -1.6 0.0
C7 -0.836 2.749 -1.960 0.000 0.000 0.000 8.6 -19.4 -19.2 0.0
O8 -1.238 2.204 -3.256 0.072 -0.071 -0.049 -84.4 94.5 74.9 8.2
C9 -0.409 1.383 -3.824 0.000 0.000 0.000 63.0 -56.6 -34.5 0.0
S10 0.548 -2.697 1.623 0.000 0.000 0.000 -0.3 -0.7 0.6 0.0
C11 2.211 -2.160 1.392 0.000 0.000 0.000 0.4 0.4 -0.2 0.0
O12 0.007 -3.045 0.341 0.000 0.000 0.000 0.0 0.0 0.0 0.0
O13 0.540 -3.646 2.698 0.000 0.000 0.000 0.1 0.6 -0.5 0.0
H14 -1.258 -0.329 3.800 0.000 0.000 0.000 0.2 -0.1 -0.1 0.0
H15 -0.424 -1.959 4.133 0.000 0.000 0.000 -0.1 -0.1 -0.2 0.0
H16 -1.366 0.501 1.544 0.000 0.000 0.000 -0.1 0.2 0.2 0.0
H17 -1.194 -0.748 0.285 0.000 0.000 0.000 0.2 0.0 0.0 0.0
H18 1.268 1.736 -0.616 0.000 0.000 0.000 0.3 0.1 -0.2 0.0
H19 -1.778 1.260 -0.625 0.000 0.000 0.000 0.1 0.0 0.2 0.0
H20 -1.512 3.558 -1.689 0.000 0.000 0.000 -4.1 -3.6 -9.6 0.0
H21 0.170 3.170 -2.075 0.000 0.000 0.000 -0.5 0.2 0.5 0.0
H22 -0.827 1.133 -4.794 0.000 0.000 0.000 3.9 -4.7 -3.8 0.0
H23 -0.276 0.470 -3.241 0.000 0.000 0.000 5.8 -8.0 -2.2 0.0
H24 0.569 1.854 -3.966 0.000 0.000 0.000 8.7 -4.2 -4.5 0.0
H25 2.221 -1.361 0.657 0.000 0.000 0.000 0.1 -0.1 0.1 0.0
H26 2.610 -1.827 2.346 0.000 0.000 0.000 -0.2 -0.3 -0.1 0.0
H27 2.750 -3.034 1.032 0.000 0.000 0.000 0.0 0.1 0.1 0.0

Sum of the work: 8.2 kcal/mol. Energy above the relaxed shape: 7.6 kcal/mol